# Reaction energies (calculated, isolated molecules, 298.15 K, ±3 kJ/mol)

reaction	heat of reaction (kJ/mol)	ΔG (kJ/mol)
COC(=O)C(=S)Cc1ccc(C(F)(F)F)cc1 + O (water) → CO (methanol) + O=C(O)C(=S)Cc1ccc(C(F)(F)F)cc1	17	13
CS(=O)(=O)c1cocc1C=O + ClCl (chlorine) → O=Cc1cocc1S(=O)(=O)CCl + Cl (hydrogen chloride)	-98	-96
O=CC1CCC(C2CC2)C1=O + NO (hydroxylamine) → O=CC1CCC(C2CC2)C1=NO + O (water)	-44	-37
CCOc1cccc(C(C)=O)c1 + O (water) → CCOc1cccc(C(C)(O)O)c1	-10	40
O=C(O)C1CCC(c2cccs2)CC1 + O[N+](=O)[O-] (nitric acid) → O=C(O)C1CCC(c2sccc2[N+](=O)[O-])CC1 + O (water)	-122	-113
C#CCNS(=O)(=O)c1cccc(C=O)c1 + OO (hydrogen peroxide) → C#CCNS(=O)(=O)c1cccc(C(=O)O)c1 + O (water)	-365	-359
COC=NC(=O)Cc1ccc(C)cc1 + ClCl (chlorine) → COC=NC(=O)Cc1ccc(C)cc1Cl + Cl (hydrogen chloride)	-126	-122
CC(=O)Oc1ccc(C(=O)O)cc1 + ClCl (chlorine) → CC(=O)Oc1ccc(C(=O)O)c(Cl)c1 + Cl (hydrogen chloride)	-97	-94